**Reaction energies, computed (isolated molecules, 298.15 K, from a machine-learned potential, ±1.2 kcal/mol)**

{"reaction": "OC(c1ccc2nccc(C(F)F)c2c1)c1nnon1 + O[N+](=O)[O-] = O=[N+]([O-])c1cc(C(F)F)c2cc(C(O)c3nnon3)ccc2n1 + O", "type": "nitration of the aromatic ring with nitric acid", "delta_h_kcal_per_mol": -27.4, "gibbs_energy_of_reaction_kcal_per_mol": -25.9, "log10_k": 19.0}